Vibrations (calculated, isolated molecules, harmonic)

O=C(O)C[C@@H]1C=C([SiH3])C1, C6H10O2Si

Vibrational wavenumbers, cm⁻¹: 37, 55, 88, 113, 160, 178, 261, 339, 361, 477, 494, 535, 635, 654, 660, 672, 820, 854, 887, 908, 924, 948, 956, 971, 995, 1022, 1072, 1123, 1145, 1168, 1202, 1215, 1245, 1258, 1310, 1367, 1423, 1462, 1480, 1600, 1816, 2245, 2248, 2258, 3044, 3049, 3070, 3091, 3105, 3192, 3771
Zero-point energy: 91.4 kcal/mol
Entropy at 298.15 K (vibrations below 60 cm^-1 counted as 60): 421.3 J/(mol K)
Rotational constants (GHz): 3.836, 0.558, 0.536

O=C(O)C[C@@H]1C=C(c2ccc([N+](=O)[O-])cc2)C1, C12H11NO4

Vibrational wavenumbers, cm⁻¹: 28, 31, 42, 56, 64, 99, 116, 161, 217, 244, 266, 334, 368, 408, 418, 456, 490, 510, 526, 534, 546, 636, 638, 660, 700, 727, 765, 828, 846, 850, 865, 880, 887, 907, 934, 985, 990, 997, 1017, 1033, 1063, 1099, 1119, 1133, 1144, 1168, 1196, 1200, 1208, 1241, 1264, 1302, 1311, 1336, 1347, 1371, 1384, 1424, 1441, 1462, 1481, 1530, 1581, 1637, 1650, 1663, 1815, 3044, 3047, 3070, 3091, 3103, 3191, 3193, 3208, 3234, 3235, 3771
Zero-point energy: 134.1 kcal/mol
Entropy at 298.15 K (vibrations below 60 cm^-1 counted as 60): 522.2 J/(mol K)
Rotational constants (GHz): 1.743, 0.151, 0.144

O=CC1=C[C@@H](CF)C1, C6H7FO

Vibrational wavenumbers, cm⁻¹: 64, 102, 174, 188, 230, 346, 410, 490, 534, 733, 812, 853, 904, 955, 984, 1006, 1053, 1064, 1089, 1176, 1208, 1214, 1234, 1273, 1336, 1359, 1400, 1423, 1482, 1518, 1639, 1739, 2943, 3050, 3070, 3078, 3110, 3132, 3211
Zero-point energy: 73.7 kcal/mol
Entropy at 298.15 K (vibrations below 60 cm^-1 counted as 60): 367.3 J/(mol K)
Rotational constants (GHz): 6.757, 0.955, 0.896

O=C[C@@H]1C=C(Oc2ccccc2)C1, C11H10O2

Vibrational wavenumbers, cm⁻¹: 16, 45, 71, 91, 109, 240, 313, 358, 368, 413, 418, 457, 487, 508, 607, 622, 702, 726, 782, 800, 838, 845, 881, 904, 925, 961, 984, 1004, 1009, 1022, 1040, 1043, 1084, 1093, 1162, 1172, 1180, 1201, 1211, 1223, 1251, 1295, 1318, 1346, 1354, 1413, 1479, 1490, 1529, 1640, 1647, 1678, 1778, 2899, 3064, 3104, 3126, 3188, 3196, 3206, 3212, 3216, 3240
Zero-point energy: 113.8 kcal/mol
Entropy at 298.15 K (vibrations below 60 cm^-1 counted as 60): 443.2 J/(mol K)
Rotational constants (GHz): 2.149, 0.363, 0.356

O=C[C@@H]1C=C(S)C1, C5H6OS

Vibrational wavenumbers, cm⁻¹: 70, 84, 234, 258, 346, 358, 407, 427, 563, 790, 880, 885, 908, 909, 977, 1040, 1081, 1153, 1172, 1210, 1217, 1275, 1292, 1413, 1476, 1615, 1778, 2704, 2902, 3060, 3103, 3124, 3218
Zero-point energy: 59.9 kcal/mol
Entropy at 298.15 K (vibrations below 60 cm^-1 counted as 60): 358.4 J/(mol K)
Rotational constants (GHz): 8.460, 0.984, 0.951

O=C[C@@H]1C=CC1, C5H6O

Vibrational wavenumbers, cm⁻¹: 84, 161, 348, 419, 470, 708, 869, 878, 900, 940, 942, 1012, 1043, 1082, 1137, 1170, 1213, 1238, 1282, 1323, 1414, 1479, 1610, 1778, 2902, 3055, 3106, 3116, 3197, 3226
Zero-point energy: 60.2 kcal/mol
Entropy at 298.15 K (vibrations below 60 cm^-1 counted as 60): 317.7 J/(mol K)
Rotational constants (GHz): 10.243, 2.482, 2.219